**Computed geometry and vibrations (gas phase, Å, at the energy minimum)**

CC/C=C/[C@@H](C=O)CCl, C7H11ClO

20
C7H11ClO
H -1.16 -0.27 -2.84
Cl -0.82 -2.85 0.66
C -0.09 1.33 -1.84
C -0.52 -1.67 1.97
H 0.47 0.00 -3.46
H -0.13 -2.23 2.82
H -1.48 -1.24 2.25
H 1.37 -1.06 1.15
H 1.61 1.04 2.46
C 0.48 0.48 -0.75
C 0.84 0.28 2.69
O 0.34 0.21 3.79
H -0.82 1.13 -3.87
C 0.45 -0.60 1.52
H -1.06 0.76 0.65
H 1.41 -0.03 -0.96
C -0.42 0.50 -3.08
C -0.11 0.27 0.43
H -0.99 1.83 -1.47
H 0.62 2.11 -2.11

Harmonic vibrations (cm^-1): 31, 60, 74, 110, 137, 163, 190, 251, 275, 318, 434, 449, 471, 642, 779, 822, 837, 867, 888, 917, 991, 1021, 1037, 1079, 1099, 1138, 1155, 1211, 1258, 1279, 1294, 1328, 1336, 1354, 1383, 1415, 1416, 1491, 1492, 1506, 1514, 1719, 1773, 2940, 3035, 3039, 3041, 3079, 3103, 3118, 3125, 3129, 3134, 3167
Zero-point energy: 104.2 kcal/mol
Entropy at 298.15 K (vibrations below 60 cm^-1 counted as 60): 437.1 J/(mol K)
Rotational constants (GHz): 1.519, 0.790, 0.543

CC(=O)SCc1ccc(N)cc1, C9H11NOS

23
C9H11NOS
H -0.24 4.03 -1.92
C -0.05 1.26 1.53
H 0.51 3.33 1.53
S 0.80 -2.16 1.23
C 0.08 2.52 0.96
C -1.03 0.43 -0.49
N -0.27 4.02 -0.91
C -0.34 2.75 -0.35
H -1.51 -1.75 0.98
C -0.60 0.20 0.82
H 0.29 1.11 2.54
H 0.46 4.60 -0.53
H 2.33 -3.97 -0.07
H -0.87 -1.10 2.51
C -0.91 1.69 -1.07
H 2.10 -3.17 -1.64
H 1.21 -4.66 -1.29
H -1.46 -0.38 -1.06
C 0.46 -2.91 -0.33
O -0.58 -2.77 -0.93
H -1.26 1.85 -2.08
C -0.71 -1.16 1.43
C 1.61 -3.74 -0.85

Harmonic vibrations (cm^-1): 19, 46, 60, 76, 113, 172, 202, 274, 306, 332, 390, 402, 416, 480, 492, 532, 545, 632, 637, 651, 698, 752, 783, 830, 850, 856, 871, 955, 979, 990, 1026, 1035, 1091, 1144, 1149, 1184, 1200, 1236, 1278, 1305, 1341, 1360, 1393, 1455, 1474, 1476, 1484, 1560, 1634, 1657, 1674, 1740, 3054, 3073, 3135, 3137, 3157, 3164, 3172, 3181, 3198, 3566, 3668
Zero-point energy: 115.4 kcal/mol
Entropy at 298.15 K (vibrations below 60 cm^-1 counted as 60): 465.3 J/(mol K)
Rotational constants (GHz): 1.802, 0.416, 0.379

CN(CCO)c1nnno1, C4H8N4O2

18
C4H8N4O2
H 1.91 0.60 -1.00
C -0.58 0.54 1.06
H 0.65 -1.98 0.60
N -1.43 1.43 0.57
N -2.17 0.81 2.53
N 0.56 0.13 0.50
N -2.37 1.54 1.54
H 2.21 -1.12 0.61
C 1.18 -1.10 0.97
H 0.37 0.09 -2.90
H 1.19 -1.11 2.05
H 0.43 1.57 -0.97
O -1.16 -0.61 -1.66
C 0.21 -0.36 -1.91
C 0.83 0.56 -0.87
O -0.93 0.08 2.25
H 0.70 -1.33 -1.91
H -1.59 0.22 -1.44

Harmonic vibrations (cm^-1): 73, 83, 112, 137, 179, 237, 255, 340, 392, 416, 471, 546, 628, 646, 664, 776, 877, 897, 999, 1013, 1050, 1072, 1112, 1126, 1156, 1177, 1267, 1276, 1322, 1387, 1411, 1429, 1445, 1458, 1465, 1490, 1500, 1517, 1529, 1662, 3018, 3039, 3062, 3086, 3121, 3130, 3162, 3782
Zero-point energy: 88.6 kcal/mol
Entropy at 298.15 K (vibrations below 60 cm^-1 counted as 60): 405.3 J/(mol K)
Rotational constants (GHz): 2.374, 1.077, 0.868

CN(/C=C/CC(=O)O)CP(C)C, C8H16NO2P

28
C8H16NO2P
C 1.21 -0.01 0.06
H -2.99 -0.89 -0.71
C 2.10 0.78 -2.11
H 2.05 -0.27 -2.38
H -1.42 -0.11 -0.92
H 1.22 -1.02 -0.34
H -2.63 -2.04 3.18
H -0.04 2.00 1.50
H -2.17 -2.92 1.71
C -0.16 -0.91 1.82
H 1.17 1.77 -4.99
H -3.73 -2.08 1.80
N 0.82 0.06 1.39
H 0.47 1.27 3.03
C 0.72 1.38 1.98
O 0.45 2.37 -2.93
C -2.68 -2.03 2.09
O 1.70 1.23 -4.39
C -1.96 -0.88 -0.36
C 1.61 1.01 -0.72
H 1.68 1.88 1.90
H 0.08 -1.88 1.38
C 1.31 1.55 -3.14
P -1.94 -0.49 1.43
H 1.57 2.03 -0.37
H -0.09 -1.01 2.91
H -1.51 -1.86 -0.57
H 3.14 1.08 -2.24

Harmonic vibrations (cm^-1): 4, 30, 34, 73, 92, 123, 166, 191, 192, 221, 227, 233, 276, 283, 294, 324, 401, 453, 475, 520, 605, 651, 656, 670, 706, 732, 792, 811, 839, 855, 892, 905, 945, 958, 968, 971, 1098, 1119, 1148, 1153, 1190, 1214, 1267, 1291, 1300, 1316, 1331, 1334, 1376, 1405, 1422, 1453, 1460, 1466, 1467, 1470, 1477, 1482, 1494, 1520, 1717, 1820, 2998, 3009, 3017, 3021, 3028, 3069, 3084, 3085, 3106, 3108, 3127, 3128, 3130, 3145, 3202, 3774
Zero-point energy: 147.8 kcal/mol
Entropy at 298.15 K (vibrations below 60 cm^-1 counted as 60): 516.8 J/(mol K)
Rotational constants (GHz): 1.375, 0.352, 0.312

CN(/C=C\CC(=O)O)CP(C)C, C8H16NO2P

28
C8H16NO2P
C 0.39 0.43 1.07
H -2.95 0.03 1.07
C -1.25 -0.30 -2.75
H 3.27 -1.60 2.31
P 1.00 -1.26 1.53
H 1.06 0.86 0.32
C -1.02 1.86 -1.43
H -1.73 -0.86 2.00
C -1.97 0.09 1.54
H 2.03 -2.80 -0.03
H -1.30 2.82 -1.84
C -0.36 0.88 -2.36
C 1.48 -1.86 -0.14
O -1.52 -0.58 -3.88
H 3.15 -0.06 1.44
H -1.79 2.39 0.46
H 2.12 -1.14 -0.66
H 2.54 -0.21 3.10
H 0.60 -2.06 -0.73
H -1.99 0.87 2.31
O -1.68 -1.05 -1.72
N -0.97 0.40 0.51
H -1.37 -0.64 -0.87
C -1.29 1.63 -0.15
H 0.54 0.46 -1.91
C 2.65 -0.72 2.14
H -0.07 1.37 -3.29
H 0.43 1.07 1.96

Harmonic vibrations (cm^-1): 39, 43, 89, 94, 109, 140, 169, 194, 215, 229, 235, 250, 276, 294, 304, 389, 406, 445, 514, 594, 636, 680, 708, 732, 759, 787, 818, 839, 873, 896, 911, 949, 962, 969, 970, 977, 1010, 1058, 1130, 1161, 1180, 1233, 1271, 1287, 1297, 1316, 1320, 1323, 1338, 1412, 1456, 1466, 1469, 1476, 1477, 1483, 1486, 1493, 1510, 1513, 1704, 1831, 2966, 2987, 3019, 3025, 3044, 3067, 3102, 3110, 3113, 3119, 3129, 3130, 3147, 3148, 3195, 3222
Zero-point energy: 148.3 kcal/mol
Entropy at 298.15 K (vibrations below 60 cm^-1 counted as 60): 500.1 J/(mol K)
Rotational constants (GHz): 1.187, 0.498, 0.431

CC(C)(C)[C@@H]1CC[C@@H](c2ccc(C#N)cc2)C1=O, C16H19NO

37
C16H19NO
H 2.24 3.58 1.02
C 0.66 2.19 2.77
C 2.04 -0.53 0.32
H -4.28 -0.08 -2.70
H -2.82 -4.05 -2.05
C -3.68 -2.13 -2.42
C 1.62 1.64 1.72
C 1.08 0.31 1.16
C 0.01 -0.50 -0.95
H 2.46 2.31 -0.18
H 0.75 -0.30 2.01
C -2.67 -2.98 -2.00
O -1.11 1.15 0.46
C 1.80 2.67 0.61
H -0.32 2.38 2.35
C -4.92 -2.66 -2.91
H 3.33 2.29 2.86
H 2.88 0.61 3.15
C -1.47 -2.46 -1.53
H 0.84 2.94 0.16
C 1.12 -1.44 -0.50
H -2.15 0.84 -1.85
C 2.97 1.38 2.38
H -0.70 -3.14 -1.21
H 0.43 0.17 -1.72
C -2.29 -0.23 -1.90
C -0.16 0.44 0.26
H 1.05 3.13 3.18
H 2.74 -1.10 0.93
C -3.49 -0.74 -2.37
H 1.63 -1.92 -1.34
C -1.27 -1.08 -1.47
H 2.62 0.11 -0.35
H 3.72 1.06 1.66
H 0.71 -2.22 0.14
H 0.55 1.49 3.60
N -5.92 -3.09 -3.31

Harmonic vibrations (cm^-1): 21, 35, 54, 78, 96, 134, 162, 192, 220, 234, 239, 267, 273, 289, 318, 320, 356, 366, 402, 407, 411, 451, 500, 518, 540, 553, 556, 574, 656, 694, 706, 744, 781, 798, 847, 852, 874, 908, 921, 951, 953, 964, 973, 977, 989, 1000, 1026, 1041, 1045, 1064, 1108, 1130, 1149, 1165, 1172, 1202, 1223, 1232, 1236, 1257, 1280, 1288, 1304, 1314, 1320, 1326, 1341, 1356, 1377, 1402, 1403, 1430, 1440, 1486, 1492, 1498, 1501, 1510, 1515, 1516, 1529, 1550, 1608, 1660, 1792, 2281, 2987, 2992, 3025, 3028, 3032, 3041, 3049, 3095, 3101, 3103, 3109, 3110, 3115, 3120, 3142, 3198, 3202, 3213, 3218
Zero-point energy: 196.7 kcal/mol
Entropy at 298.15 K (vibrations below 60 cm^-1 counted as 60): 546.9 J/(mol K)
Rotational constants (GHz): 1.277, 0.181, 0.168